Torsional profiles (computed, isolated molecules, the rest relaxed at each angle, atoms numbered as in the SMILES, hydrogens last, from a machine-learned potential, ±0.4 kJ/mol):

**C/C(O)=C/[N+](=O)[O-]**

C2-C4-N5-O6 angle (degrees)  relative energy (kJ/mol)
0                            0.0
15                           2.1
30                           8.7
45                           19.5
60                           34.1
75                           49.3
90                           57.9
105                          46.9
120                          31.8
135                          18.3
150                          8.2
165                          2.1
180                          0.0
195                          2.1
210                          8.2
225                          18.3
240                          31.8
255                          46.9
270                          57.9
285                          49.3
300                          34.1
315                          19.5
330                          8.7
345                          2.1

**CC/C=C/C=O**

C3-C4-C5-O6 angle (degrees)  relative energy (kJ/mol)
0                            8.8
15                           9.6
30                           12.4
45                           17.4
60                           24.1
75                           31.1
90                           35.3
105                          32.4
120                          23.5
135                          13.9
150                          6.3
165                          1.6
180                          0.0
195                          1.6
210                          6.3
225                          13.9
240                          23.5
255                          32.4
270                          35.3
285                          31.1
300                          24.1
315                          17.4
330                          12.4
345                          9.6

**C=C(C)c1ccc(N(C)C)o1**

C1-C2-C4-C5 angle (degrees)  relative energy (kJ/mol)
0                            8.4
15                           8.4
30                           9.2
45                           11.7
60                           16.0
75                           21.4
90                           26.3
105                          27.4
120                          20.1
135                          11.8
150                          5.3
165                          1.3
180                          0.0
195                          1.3
210                          5.3
225                          11.8
240                          20.1
255                          27.4
270                          26.3
285                          21.4
300                          16.0
315                          11.7
330                          9.2
345                          8.4

**NCC1=CCC1**

N1-C2-C3-C4 angle (degrees)  relative energy (kJ/mol)
0                            0.0
15                           1.3
30                           4.8
45                           9.1
60                           11.3
75                           9.4
90                           6.0
105                          3.4
120                          2.6
135                          3.4
150                          5.7
165                          8.7
180                          10.4
195                          8.7
210                          5.7
225                          3.4
240                          2.6
255                          3.4
270                          6.0
285                          9.4
300                          11.3
315                          9.1
330                          4.8
345                          1.3